# Geometry (calculated, gas phase, Å, at the energy minimum)

45
C13H22N4O5S
H 1.036 -2.607 1.554
H -1.726 1.343 0.032
C 2.547 -2.814 3.068
H -3.241 -1.083 -6.872
C -0.929 0.889 -1.898
H -1.258 -0.937 -0.839
H 2.064 0.543 0.481
C 0.874 -0.527 -0.946
H -0.331 2.021 4.113
C -0.242 1.142 2.270
O 1.659 -3.310 4.055
H 3.110 -3.629 2.604
H 3.249 -2.169 3.589
H 1.066 2.406 -0.569
N 1.275 -0.796 2.504
S -2.535 0.950 -2.654
C -0.528 -0.538 -1.547
H 1.268 2.600 1.842
C 1.853 -2.018 1.980
H -0.420 -0.839 1.378
C 1.004 0.398 0.262
C -2.208 0.195 -4.235
N -1.353 -0.577 -6.040
H 2.003 0.670 3.410
H 1.071 -3.943 3.640
H -1.329 1.085 2.158
O -2.898 2.305 -2.923
H -0.153 0.397 4.171
H -0.367 3.209 1.538
O -3.440 0.083 -1.966
H 1.158 -1.545 -0.678
O 2.399 0.067 2.757
N 0.137 1.235 3.682
C 0.279 2.333 1.464
H 2.576 -1.808 1.180
N -1.066 0.013 -4.799
C 0.397 1.794 0.040
H -1.286 2.774 -0.890
C 0.372 -0.112 1.578
H 1.577 -0.203 -1.718
H -0.545 -1.173 -2.432
H -0.252 1.315 -2.644
O -3.258 -0.217 -4.974
C -0.974 1.759 -0.643
C -2.634 -0.681 -6.083

Structure: N[C@H]1C[C@@H]2C[C@H](S(=O)(=O)c3nnco3)CC[C@@H]2[C@H]1N(O)CCO